Vibrations (calculated, isolated molecules, harmonic):

CC(C)(NC#N)c1occ(CN)c1NOCCO, C11H18N4O3

Frequencies (harmonic, cm-1): 42, 46, 56, 60, 74, 95, 117, 145, 153, 163, 194, 196, 226, 253, 264, 286, 303, 312, 321, 340, 359, 377, 414, 444, 463, 477, 499, 523, 546, 575, 608, 645, 697, 728, 772, 780, 796, 836, 878, 884, 895, 904, 914, 969, 978, 1010, 1022, 1037, 1098, 1104, 1112, 1116, 1125, 1134, 1156, 1197, 1202, 1223, 1249, 1252, 1282, 1296, 1325, 1331, 1375, 1394, 1398, 1408, 1424, 1440, 1451, 1458, 1463, 1472, 1490, 1492, 1500, 1508, 1515, 1528, 1588, 1647, 1663, 2276, 3014, 3050, 3050, 3055, 3056, 3069, 3095, 3121, 3132, 3140, 3142, 3146, 3278, 3471, 3497, 3501, 3584, 3824
Zero-point energy: 8.158 eV
Entropy at 298.15 K (vibrations below 60 cm^-1 counted as 60): 587.2 J/(mol K)
Rotational constants (GHz): 0.522, 0.385, 0.313

CC(C)(NC(=O)[C@H]1O[C@H](C(C)(C)C)C[C@H]1O)C(=O)Nc1nncs1, C15H24N4O4S

Frequencies (harmonic, cm-1): 18, 30, 37, 41, 56, 83, 89, 105, 127, 132, 146, 165, 193, 212, 219, 225, 240, 256, 265, 265, 283, 298, 307, 310, 328, 335, 339, 366, 381, 389, 413, 429, 460, 469, 490, 530, 538, 565, 583, 599, 627, 631, 640, 659, 681, 713, 749, 766, 786, 794, 819, 841, 866, 894, 908, 916, 928, 952, 952, 954, 957, 962, 972, 984, 1006, 1033, 1035, 1049, 1060, 1074, 1079, 1119, 1147, 1185, 1207, 1210, 1224, 1253, 1253, 1259, 1267, 1282, 1297, 1307, 1309, 1324, 1345, 1346, 1356, 1374, 1394, 1399, 1400, 1403, 1420, 1429, 1434, 1456, 1469, 1481, 1490, 1494, 1496, 1496, 1500, 1512, 1513, 1513, 1525, 1529, 1549, 1580, 1722, 1738, 3025, 3026, 3029, 3031, 3035, 3039, 3043, 3064, 3079, 3098, 3102, 3104, 3109, 3117, 3119, 3121, 3127, 3136, 3142, 3142, 3240, 3604, 3634, 3685
Zero-point energy: 10.815 eV
Entropy at 298.15 K (vibrations below 60 cm^-1 counted as 60): 684.2 J/(mol K)
Rotational constants (GHz): 0.547, 0.103, 0.095

CC(C)(NC(=O)[C@H]1c2ncoc2OC[C@H]1[Si](C)(C)C)[C@@H]1CCCS1, C17H28N2O3SSi

Frequencies (harmonic, cm-1): 13, 34, 47, 56, 64, 73, 82, 85, 108, 122, 127, 138, 149, 160, 176, 190, 205, 210, 214, 222, 241, 241, 261, 266, 279, 291, 321, 326, 330, 341, 372, 409, 419, 463, 487, 511, 516, 539, 560, 581, 628, 643, 654, 682, 687, 693, 705, 705, 709, 716, 752, 770, 786, 797, 805, 825, 853, 864, 869, 876, 886, 890, 925, 926, 941, 953, 962, 979, 986, 995, 1015, 1030, 1046, 1051, 1072, 1115, 1117, 1132, 1156, 1180, 1200, 1204, 1223, 1227, 1244, 1252, 1261, 1282, 1284, 1288, 1291, 1292, 1300, 1302, 1328, 1336, 1338, 1359, 1362, 1377, 1387, 1398, 1415, 1456, 1456, 1462, 1466, 1467, 1476, 1482, 1484, 1490, 1492, 1498, 1505, 1506, 1510, 1526, 1547, 1573, 1714, 1723, 3007, 3019, 3026, 3027, 3036, 3037, 3042, 3044, 3046, 3051, 3055, 3059, 3095, 3096, 3097, 3098, 3104, 3106, 3113, 3119, 3126, 3135, 3135, 3136, 3151, 3152, 3291, 3517
Zero-point energy: 11.859 eV
Entropy at 298.15 K (vibrations below 60 cm^-1 counted as 60): 723.6 J/(mol K)
Rotational constants (GHz): 0.326, 0.149, 0.119

CC(C)(NC(=O)[C@H]1c2ncoc2OC[C@@H]1[Si](C)(C)C)[C@H]1CCCS1, C17H28N2O3SSi

Frequencies (harmonic, cm-1): 17, 29, 31, 48, 55, 73, 80, 86, 101, 116, 133, 146, 166, 169, 174, 191, 204, 206, 218, 224, 235, 244, 260, 270, 277, 292, 314, 326, 339, 354, 375, 410, 457, 465, 485, 499, 518, 544, 553, 598, 620, 654, 656, 677, 680, 701, 703, 704, 708, 718, 744, 760, 771, 798, 809, 823, 857, 865, 872, 874, 879, 890, 918, 926, 941, 953, 964, 968, 994, 1001, 1020, 1031, 1039, 1052, 1072, 1096, 1116, 1133, 1165, 1177, 1180, 1203, 1208, 1228, 1243, 1261, 1266, 1287, 1289, 1290, 1292, 1295, 1297, 1304, 1314, 1332, 1341, 1351, 1361, 1378, 1380, 1398, 1415, 1456, 1459, 1460, 1463, 1471, 1472, 1478, 1482, 1489, 1490, 1498, 1505, 1508, 1515, 1525, 1546, 1572, 1716, 1732, 3013, 3024, 3025, 3026, 3035, 3038, 3041, 3043, 3045, 3045, 3059, 3060, 3094, 3103, 3106, 3107, 3108, 3110, 3111, 3113, 3115, 3119, 3128, 3132, 3144, 3154, 3288, 3536
Zero-point energy: 11.858 eV
Entropy at 298.15 K (vibrations below 60 cm^-1 counted as 60): 722.3 J/(mol K)
Rotational constants (GHz): 0.357, 0.135, 0.120